Reaction thermochemistry, computed (isolated molecules, 298.15 K, ±4 kJ/mol)

reaction	type	heat of reaction (kJ/mol)
CNS(=O)(=O)c1cccc([N+](=O)[O-])c1 + chlorine, ClCl -> CNS(=O)(=O)c1cc([N+](=O)[O-])ccc1Cl + hydrogen chloride, Cl	chlorination of the aromatic ring	-111
CNS(=O)(=O)c1cccc([N+](=O)[O-])c1 + 3 hydrogen, [H][H] -> CNS(=O)(=O)c1cccc(N)c1 + 2 water, O	reduction of the nitro group with hydrogen	-472
CNS(=O)(=O)c1cccc([N+](=O)[O-])c1 + nitric acid, O[N+](=O)[O-] -> CNS(=O)(=O)c1ccc([N+](=O)[O-])c([N+](=O)[O-])c1 + water, O	nitration of the aromatic ring with nitric acid	-74
CNS(=O)(=O)c1cccc([N+](=O)[O-])c1 + nitric acid, O[N+](=O)[O-] -> CNS(=O)(=O)c1cc([N+](=O)[O-])cc([N+](=O)[O-])c1 + water, O	nitration of the aromatic ring with nitric acid	-108
CNS(=O)(=O)c1cccc([N+](=O)[O-])c1 + chlorine, ClCl -> O=[N+]([O-])c1cccc(S(=O)(=O)NCCl)c1 + hydrogen chloride, Cl	chlorination of a saturated carbon	-127
CNS(=O)(=O)c1cccc([N+](=O)[O-])c1 + chlorine, ClCl -> CNS(=O)(=O)c1cccc([N+](=O)[O-])c1Cl + hydrogen chloride, Cl	chlorination of the aromatic ring	-86